## Enthalpies of isomers (calculated, isolated molecules, 298.15 K)

### C7H8BrF3 (±0.009 eV)

isomer	enthalpy above the lowest of these (eV)
FC(F)(F)[C@@H]1CCC=C[C@H]1Br	0.000
FC(F)(F)[C@@H]1CCC=C[C@@H]1Br	0.019

### C7H9NO3 (±0.009 eV)

isomer	enthalpy above the lowest of these (eV)
C=C[C@@H]1C[C@@H](C(N)=O)C(=O)O1	0.000
C=C[C@@H]1C[C@H](C(N)=O)C(=O)O1	0.007

### C8H14F3NO2 (±0.03 eV)

isomer	enthalpy above the lowest of these (eV)
CC(C)(C)COC(=O)NCC(F)(F)F	0.000
CC(C)[C@@H](CO)C(=O)NCC(F)(F)F	0.332
CC(C)(C)CN(C=O)COC(F)(F)F	0.610